## Oxime formation with NO by substituent, calculated (gas phase, 298.15 K, ±0.03 eV)

substituent	molecule	product	reaction enthalpy (eV)
propargyl	C#CCCC(=O)Cc1ccc(OC)cc1	C#CCCC(Cc1ccc(OC)cc1)=NO + O	-0.482
silyl	COc1ccc(CC(=O)C[SiH3])cc1	COc1ccc(CC(C[SiH3])=NO)cc1 + O	-0.477
2-hydroxyethyl	COc1ccc(CC(=O)CCCO)cc1	COc1ccc(CC(CCCO)=NO)cc1 + O	-0.458
H	COc1ccc(CC(C)=O)cc1	COc1ccc(CC(C)=NO)cc1 + O	-0.492
acetoxy	COc1ccc(CC(=O)COC(C)=O)cc1	COc1ccc(CC(COC(C)=O)=NO)cc1 + O	-0.466
bromo	COc1ccc(CC(=O)CBr)cc1	COc1ccc(CC(CBr)=NO)cc1 + O	-0.537